Relaxed molecules: computed positions (Å); atoms in the order of the SMILES, hydrogens last

# CC(=O)OCN(C=O)CC1CCC1

atom	x (Å)	y (Å)	z (Å)
C1	-1.577	1.098	2.676
C2	-2.074	0.460	1.416
O3	-2.700	-0.564	1.346
O4	-1.714	1.186	0.334
C5	-2.030	0.587	-0.939
N6	-1.098	-0.410	-1.326
C7	-1.428	-1.736	-1.234
O8	-0.678	-2.649	-1.506
C9	0.247	-0.027	-1.737
C10	1.159	0.301	-0.574
C11	2.680	0.368	-0.843
C12	2.899	-0.291	0.537
C13	1.444	-0.804	0.467
H14	-0.492	1.006	2.712
H15	-1.820	2.158	2.683
H16	-2.014	0.597	3.532
H17	-3.027	0.157	-0.892
H18	-2.000	1.425	-1.631
H19	-2.459	-1.888	-0.894
H20	0.164	0.825	-2.417
H21	0.652	-0.873	-2.291
H22	0.829	1.212	-0.072
H23	3.127	1.342	-1.029
H24	2.956	-0.314	-1.649
H25	3.018	0.462	1.315
H26	3.694	-1.027	0.629
H27	0.854	-0.814	1.383
H28	1.387	-1.788	0.002

Bonds of each atom but hydrogen, with their lengths:
C1: C2 1.497, H14 1.089, H15 1.088, H16 1.084
C2: C1 1.497, O3 1.202, O4 1.352
O3: C2 1.202
O4: C2 1.352, C5 1.442
C5: O4 1.442, N6 1.419, H17 1.087, H18 1.087
N6: C5 1.419, C7 1.370, C9 1.458
C7: N6 1.370, O8 1.212, H19 1.096
O8: C7 1.212
C9: N6 1.458, C10 1.514, H20 1.093, H21 1.089
C10: C9 1.514, C11 1.546, C13 1.545, H22 1.091
C11: C10 1.546, C12 1.545, H23 1.088, H24 1.091
C12: C11 1.545, C13 1.544, H25 1.089, H26 1.087
C13: C10 1.545, C12 1.544, H27 1.090, H28 1.090

Double bonds: C2=O3, C7=O8

# COC(=O)[C@@H](N)C(=O)NCc1ccc(Cl)cc1

atom	x (Å)	y (Å)	z (Å)
C1	-0.516	1.487	4.633
O2	-0.056	2.074	3.406
C3	0.619	1.244	2.618
O4	0.935	0.118	2.911
C5	0.965	1.869	1.277
N6	2.270	1.459	0.786
C7	-0.159	1.469	0.309
O8	-1.317	1.393	0.685
N9	0.258	1.239	-0.949
C10	-0.648	0.776	-1.980
C11	-0.590	-0.717	-2.184
C12	-0.396	-1.256	-3.451
C13	-0.362	-2.634	-3.646
C14	-0.516	-3.470	-2.552
Cl15	-0.471	-5.188	-2.779
C16	-0.706	-2.957	-1.275
C17	-0.746	-1.581	-1.098
H18	-1.042	2.277	5.152
H19	0.327	1.131	5.218
H20	-1.182	0.657	4.414
H21	0.925	2.954	1.367
H22	2.996	2.020	1.210
H23	2.434	0.499	1.070
H24	1.257	1.230	-1.087
H25	-0.416	1.287	-2.914
H26	-1.648	1.075	-1.665
H27	-0.271	-0.598	-4.301
H28	-0.213	-3.054	-4.630
H29	-0.824	-3.628	-0.437
H30	-0.906	-1.174	-0.108

Bonds of each atom but hydrogen, with their lengths:
C1: O2 1.436, H18 1.082, H19 1.086, H20 1.086
O2: C1 1.436, C3 1.329
C3: O2 1.329, O4 1.206, C5 1.519
O4: C3 1.206
C5: C3 1.519, N6 1.453, C7 1.536, H21 1.089
N6: C5 1.453, H22 1.011, H23 1.014
C7: C5 1.536, O8 1.220, N9 1.345
O8: C7 1.220
N9: C7 1.345, C10 1.449, H24 1.009
C10: N9 1.449, C11 1.508, H25 1.090, H26 1.090
C11: C10 1.508, C12 1.390, C17 1.397
C12: C11 1.390, C13 1.392, H27 1.082
C13: C12 1.392, C14 1.385, H28 1.080
C14: C13 1.385, Cl15 1.734, C16 1.389
Cl15: C14 1.734
C16: C14 1.389, C17 1.388, H29 1.080
C17: C11 1.397, C16 1.388, H30 1.082

Double bonds: C3=O4, C7=O8
Aromatic bonds: C11:C12, C11:C17, C12:C13, C13:C14, C14:C16, C16:C17

C5 [C@@H]: H21, N6, C7 clockwise seen from C3

# ClCc1ccc(C2CCC2)s1

atom	x (Å)	y (Å)	z (Å)
Cl1	1.835	-3.198	-2.993
C2	0.439	-3.363	-1.865
C3	-0.072	-2.052	-1.406
C4	-1.192	-1.400	-1.840
C5	-1.387	-0.151	-1.191
C6	-0.415	0.138	-0.272
C7	-0.306	1.332	0.605
C8	-0.313	1.167	2.147
C9	0.676	2.349	2.230
C10	1.045	2.074	0.756
S11	0.750	-1.132	-0.205
H12	-0.332	-3.897	-2.411
H13	0.796	-3.980	-1.046
H14	-1.847	-1.802	-2.599
H15	-2.216	0.513	-1.389
H16	-1.083	2.041	0.312
H17	-1.270	1.248	2.657
H18	0.167	0.230	2.429
H19	1.470	2.298	2.970
H20	0.149	3.296	2.332
H21	1.233	2.917	0.095
H22	1.875	1.371	0.686

Bonds of each atom but hydrogen, with their lengths:
Cl1: C2 1.802
C2: Cl1 1.802, C3 1.480, H12 1.085, H13 1.086
C3: C2 1.480, C4 1.367, S11 1.722
C4: C3 1.367, C5 1.421, H14 1.080
C5: C4 1.421, C6 1.369, H15 1.080
C6: C5 1.369, C7 1.485, S11 1.725
C7: C6 1.485, C8 1.551, C10 1.549, H16 1.092
C8: C7 1.551, C9 1.543, H17 1.087, H18 1.090
C9: C8 1.543, C10 1.544, H19 1.087, H20 1.089
C10: C7 1.549, C9 1.544, H21 1.088, H22 1.090
S11: C3 1.722, C6 1.725

Aromatic bonds: C3:C4, C3:S11, C4:C5, C5:C6, C6:S11

# CN[C@@H](OC)C(=O)O

atom	x (Å)	y (Å)	z (Å)
C1	-0.241	0.154	-1.899
N2	-1.025	-0.074	-0.688
C3	-0.360	0.318	0.523
O4	0.721	-0.534	0.819
C5	0.322	-1.861	1.132
C6	0.203	1.750	0.486
O7	-0.484	2.679	0.163
O8	1.483	1.885	0.840
H9	-0.816	-0.185	-2.757
H10	0.669	-0.440	-1.847
H11	0.031	1.202	-2.050
H12	-1.911	0.407	-0.742
H13	-1.099	0.290	1.331
H14	-0.202	-2.311	0.292
H15	1.228	-2.414	1.353
H16	-0.330	-1.862	2.008
H17	1.811	0.994	1.035

Bonds of each atom but hydrogen, with their lengths:
C1: N2 1.461, H9 1.087, H10 1.088, H11 1.093
N2: C1 1.461, C3 1.436, H12 1.010
C3: N2 1.436, O4 1.408, C6 1.539, H13 1.095
O4: C3 1.408, C5 1.421
C5: O4 1.421, H14 1.088, H15 1.084, H16 1.092
C6: C3 1.539, O7 1.200, O8 1.335
O7: C6 1.200
O8: C6 1.335, H17 0.969

Double bond: C6=O7

C3 [C@@H]: H13, O4, C6 clockwise seen from N2